Relaxed molecules: calculated positions (Å); atoms in no particular order

18
C4H11FNP
H 1.344 2.132 -2.155
P 0.896 0.049 -1.015
C 0.262 -0.043 0.723
H -1.456 0.536 -1.530
H 1.064 0.304 1.382
C 1.118 1.866 -1.124
H 1.964 2.168 -0.508
H -0.993 -1.753 0.477
H -1.031 -1.150 -1.905
H 0.126 -1.343 3.146
C -0.178 -1.437 1.130
H 0.227 2.401 -0.801
H -1.366 -0.898 2.686
N -0.627 -1.565 2.507
C -0.684 -0.119 -1.932
H 0.655 -2.121 0.961
H -0.501 0.142 -2.974
F -0.819 0.828 0.936

Bonds of each atom but hydrogen, with their lengths:
P2: C3 1.852, C6 1.834, C15 1.835
C3: P2 1.852, H5 1.094, C11 1.517, F18 1.404
C6: H1 1.088, P2 1.834, H7 1.089, H12 1.088
C11: C3 1.517, H8 1.091, N14 1.454, H16 1.091
N14: H10 1.012, C11 1.454, H13 1.011
C15: P2 1.835, H4 1.089, H9 1.088, H17 1.090
F18: C3 1.404

C3 [C@@H]: H5, F18, C11 clockwise seen from P2

SMILES: CP(C)[C@@H](F)CN

Atoms in the order of the SMILES: C6, P2, C15, C3, F18, C11, N14


21
C7H11FOS
S -0.487 1.372 1.235
C -1.405 2.605 0.307
H -0.630 0.904 -1.927
H -0.602 -1.316 1.789
H 1.670 -0.514 1.199
H -1.417 3.496 0.927
H 2.798 -1.183 -0.821
C 1.253 -1.375 0.670
F -0.811 -2.376 0.099
C -0.136 0.223 -1.247
H 1.589 -2.271 1.191
C 1.725 -1.380 -0.779
C -0.253 -1.279 0.758
C 0.995 -0.381 -1.623
H -1.868 -0.094 0.004
H 1.579 -2.370 -1.216
H 1.391 -0.179 -2.610
H -2.420 2.244 0.149
O -1.287 1.083 2.449
C -0.781 -0.024 0.080
H -0.903 2.814 -0.634

Bonds of each atom but hydrogen, with their lengths:
S1: C2 1.796, O19 1.482, C20 1.836
C2: S1 1.796, H6 1.086, H18 1.089, H21 1.087
C8: H5 1.093, H11 1.090, C12 1.524, C13 1.512
F9: C13 1.396
C10: H3 1.082, C14 1.336, C20 1.496
C12: H7 1.092, C8 1.524, C14 1.498, H16 1.092
C13: H4 1.089, C8 1.512, F9 1.396, C20 1.521
C14: C10 1.336, C12 1.498, H17 1.082
O19: S1 1.482
C20: S1 1.836, C10 1.496, C13 1.521, H15 1.092

Double bonds: S1=O19, C10=C14

SMILES: C[S@@](=O)[C@H]1C=CCC[C@@H]1F

Atoms in the order of the SMILES: C2, S1, O19, C20, C10, C14, C12, C8, C13, F9